Bond lengths and angles, calculated (gas phase, atoms numbered as in the SMILES, hydrogens last)

CC(=O)N1C[C@]2(N(C)C)[C@H](C[C@@H]1CF)C[C@H]1CCCC[C@]12C#N:

bond	length (Å)
C1-C2	1.509
C2=O3	1.222
C2-N4	1.371
N4-C5	1.450
C5-C6	1.555
C6-N7	1.463
N7-C8	1.453
N7-C9	1.454
C6-C10	1.552
C10-C11	1.527
C11-C12	1.518
C12-C13	1.519
C13-F14	1.399
C10-C15	1.544
C15-C16	1.537
C16-C17	1.527
C17-C18	1.522
C18-C19	1.522
C19-C20	1.523
C20-C21	1.542
C21-C22	1.466
C22#N23	1.158
C12-N4	1.462
C21-C16	1.553
C21-C6	1.578

angle	value (degrees)
C1-C2-O3	120.8
C1-C2-N4	117.8
O3-C2-N4	121.3
C2-N4-C5	122.5
C2-N4-C12	119.5
C5-N4-C12	111.4
N4-C5-C6	111.8
C5-C6-N7	106.1
C5-C6-C10	109.8
C5-C6-C21	109.4
N7-C6-C10	112.9
N7-C6-C21	117.7
C10-C6-C21	100.9
C6-N7-C8	120.4

CC(=O)N1C[C@H]2CCC[C@H]2C[C@H]1C:

bond	length (Å)
C1-C2	1.513
C2=O3	1.224
C2-N4	1.360
N4-C5	1.452
C5-C6	1.522
C6-C7	1.531
C7-C8	1.527
C8-C9	1.528
C9-C10	1.540
C10-C11	1.523
C11-C12	1.526
C12-C13	1.520
C12-N4	1.470
C10-C6	1.558

angle	value (degrees)
C1-C2-O3	120.7
C1-C2-N4	117.9
O3-C2-N4	121.3
C2-N4-C5	124.6
C2-N4-C12	117.6
C5-N4-C12	116.8
N4-C5-C6	109.9
C5-C6-C7	114.8
C5-C6-C10	110.9
C7-C6-C10	105.6
C6-C7-C8	103.4
C7-C8-C9	102.6
C8-C9-C10	104.9
C9-C10-C11	113.6

CC(=O)N1C[C@H]2CCC[C@@H]2C[C@H]1C:

bond	length (Å)
C1-C2	1.513
C2=O3	1.223
C2-N4	1.367
N4-C5	1.460
C5-C6	1.513
C6-C7	1.524
C7-C8	1.552
C8-C9	1.549
C9-C10	1.524
C10-C11	1.514
C11-C12	1.533
C12-C13	1.525
C12-N4	1.471
C10-C6	1.521

angle	value (degrees)
C1-C2-O3	120.3
C1-C2-N4	117.8
O3-C2-N4	121.9
C2-N4-C5	123.2
C2-N4-C12	117.2
C5-N4-C12	117.8
N4-C5-C6	109.5
C5-C6-C7	118.0
C5-C6-C10	110.7
C7-C6-C10	102.8
C6-C7-C8	104.0
C7-C8-C9	106.0
C8-C9-C10	103.9
C9-C10-C11	118.9

CC(=O)N1C[C@H]2CCCC[C@@H]2O1:

bond	length (Å)
C1-C2	1.503
C2=O3	1.217
C2-N4	1.380
N4-C5	1.477
C5-C6	1.522
C6-C7	1.516
C7-C8	1.533
C8-C9	1.532
C9-C10	1.535
C10-C11	1.504
C11-O12	1.426
O12-N4	1.428
C11-C6	1.514

angle	value (degrees)
C1-C2-O3	124.0
C1-C2-N4	116.2
O3-C2-N4	119.7
C2-N4-C5	118.8
C2-N4-O12	115.3
C5-N4-O12	109.9
N4-C5-C6	102.5
C5-C6-C7	120.3
C5-C6-C11	100.9
C7-C6-C11	110.3
C6-C7-C8	107.9
C7-C8-C9	112.7
C8-C9-C10	112.9
C9-C10-C11	106.9

CC(=O)N1C[C@H]2CCO[C@@H]21:

bond	length (Å)
C1-C2	1.507
C2=O3	1.213
C2-N4	1.379
N4-C5	1.504
C5-C6	1.554
C6-C7	1.512
C7-C8	1.580
C8-O9	1.469
O9-C10	1.399
C10-N4	1.472
C10-C6	1.487

angle	value (degrees)
C1-C2-O3	123.8
C1-C2-N4	114.4
O3-C2-N4	121.7
C2-N4-C5	122.5
C2-N4-C10	124.1
C5-N4-C10	87.8
N4-C5-C6	84.9
C5-C6-C7	146.2
C5-C6-C10	85.5
C7-C6-C10	99.7
C6-C7-C8	96.8
C7-C8-O9	109.5
C8-O9-C10	101.3
O9-C10-N4	130.6

CC(=O)N1CC[C@H](C(=O)Nc2ccccc2C(N)=O)[C@H]1F:

bond	length (Å)
C1-C2	1.507
C2=O3	1.216
C2-N4	1.370
N4-C5	1.462
C5-C6	1.525
C6-C7	1.538
C7-C8	1.524
C8=O9	1.218
C8-N10	1.365
N10-C11	1.396
C11:C12	1.399
C12:C13	1.386
C13:C14	1.390
C14:C15	1.385
C15:C16	1.398
C16-C17	1.491
C17-N18	1.357
C17=O19	1.229
C7-C20	1.519
C20-F21	1.402
C20-N4	1.418
C16:C11	1.412

angle	value (degrees)
C1-C2-O3	123.0
C1-C2-N4	116.6
O3-C2-N4	120.4
C2-N4-C5	120.1
C2-N4-C20	125.6
C5-N4-C20	113.2
N4-C5-C6	102.8
C5-C6-C7	103.0
C6-C7-C8	112.2
C6-C7-C20	102.1
C8-C7-C20	109.7
C7-C8-O9	122.4
C7-C8-N10	112.5
O9-C8-N10	125.1